Conformers, computed (gas phase, atoms numbered as in the SMILES, hydrogens last, ±0.1 kcal/mol):

**C=C/C=C(\C(=O)O)C(=O)c1ccccc1**

conformer,shape,relative energy (kcal/mol)
1,C1-C2-C3-C4 178°; C3-C4-C5-O6 29°; C4-C5-O7-H20 -3°; C3-C4-C8-O9 146°; C4-C8-C10-C11 -33°; hydrogen bond O7-H···O9 1.71 Å,0.00
2,C1-C2-C3-C4 -179°; C3-C4-C5-O6 -31°; C4-C5-O7-H20 180°; C3-C4-C8-O9 -38°; C4-C8-C10-C11 -20°,2.85
3,C1-C2-C3-C4 179°; C3-C4-C5-O6 33°; C4-C5-O7-H20 -179°; C3-C4-C8-O9 -136°; C4-C8-C10-C11 -155°,3.52
4,C1-C2-C3-C4 -178°; C3-C4-C5-O6 142°; C4-C5-O7-H20 178°; C3-C4-C8-O9 -33°; C4-C8-C10-C11 159°,4.01

**C=C/C=C(\C(=O)O)C(=O)c1cccs1**

conformer,shape,relative energy (kcal/mol)
1,C1-C2-C3-C4 -177°; C3-C4-C5-O6 -30°; C4-C5-O7-H19 3°; C3-C4-C8-O9 -142°; C4-C8-C10-C11 21°; hydrogen bond O7-H···O9 1.72 Å,0.00
2,C1-C2-C3-C4 178°; C3-C4-C5-O6 31°; C4-C5-O7-H19 -3°; C3-C4-C8-O9 141°; C4-C8-C10-C11 165°; hydrogen bond O7-H···O9 1.72 Å,0.97
3,C1-C2-C3-C4 180°; C3-C4-C5-O6 35°; C4-C5-O7-H19 180°; C3-C4-C8-O9 40°; C4-C8-C10-C11 12°,3.08
4,C1-C2-C3-C4 180°; C3-C4-C5-O6 26°; C4-C5-O7-H19 -180°; C3-C4-C8-O9 46°; C4-C8-C10-C11 -168°,4.18